Conformers of CC(=O)NCC=N, computed (isolated molecules, atoms numbered as in the SMILES, hydrogens last, machine-learned potential, ±0.4 kJ/mol)

conformer,shape,energy above the lowest (kJ/mol)
1,C1-C2-N4-C5 180°; C2-N4-C5-C6 -179°; N4-C5-C6-N7 0°,0.00
2,C1-C2-N4-C5 -177°; C2-N4-C5-C6 83°; N4-C5-C6-N7 125°,10.90
3,C1-C2-N4-C5 -180°; C2-N4-C5-C6 -102°; N4-C5-C6-N7 4°,11.99
4,C1-C2-N4-C5 0°; C2-N4-C5-C6 180°; N4-C5-C6-N7 0°,17.31